# Proton affinities (computed, isolated molecules, 298.15 K, ±2 kJ/mol)

## C#CCCC(O)CF

| ion formed | atom | proton affinity (kJ/mol) |
| --- | --- | --- |
| C#CCCC([OH2+])CF | O | 818.4 |

## N#Cc1ccc(C2CCC(=O)N2)cc1

| ion formed | atom | proton affinity (kJ/mol) |
| --- | --- | --- |
| N#Cc1ccc(C2CCC(=[OH+])N2)cc1 | O | 876.7 |
| [NH+]#Cc1ccc(C2CCC(=O)N2)cc1 | N | 810.6 |

## CC(=O)OC(N)C(=O)NCCl

| ion formed | atom | proton affinity (kJ/mol) |
| --- | --- | --- |
| CC(=O)OC(N)C(=[OH+])NCCl | O | 897.1 |
| CC(=O)OC([NH3+])C(=O)NCCl | N | 896.3 |

## O=CCOC(=O)c1cccc(F)c1

| ion formed | atom | proton affinity (kJ/mol) |
| --- | --- | --- |
| O=CCOC(=[OH+])c1cccc(F)c1 | O | 836.8 |
| O=CC[OH+]C(=O)c1cccc(F)c1 | O | 766.2 |

## CC(=O)NC1OC1c1ccccc1

| ion formed | atom | proton affinity (kJ/mol) |
| --- | --- | --- |
| CC(=[OH+])NC1OC1c1ccccc1 | O | 897.6 |

## Nc1ncnc2c1CC(CO)C2

| ion formed | atom | proton affinity (kJ/mol) |
| --- | --- | --- |
| Nc1nc[nH+]c2c1CC(CO)C2 | N | 985.7 |
| Nc1[nH+]cnc2c1CC(CO)C2 | N | 952.5 |
| [NH3+]c1ncnc2c1CC(CO)C2 | N | 862.0 |
| Nc1ncnc2c1CC(C[OH2+])C2 | O | 805.4 |

## COCCC(=O)Br

| ion formed | atom | proton affinity (kJ/mol) |
| --- | --- | --- |
| C[OH+]CCC(=O)Br | O | 823.6 |

## C#CCC(=O)NCF

| ion formed | atom | proton affinity (kJ/mol) |
| --- | --- | --- |
| C#CCC(=[OH+])NCF | O | 847.9 |

## O=CC1CC(=O)N(C(=O)O)C1

| ion formed | atom | proton affinity (kJ/mol) |
| --- | --- | --- |
| O=CC1CC(=[OH+])N(C(=O)O)C1 | O | 857.9 |
| O=CC1CC(=O)N(C(O)=[OH+])C1 | O | 849.0 |

## CC(S)=Cc1nn[nH]n1

| ion formed | atom | proton affinity (kJ/mol) |
| --- | --- | --- |
| CC(S)=Cc1nn[nH][nH+]1 | N | 824.2 |
| CC(S)=Cc1n[nH][nH+]n1 | N | 804.0 |
| CC([SH2+])=Cc1nn[nH]n1 | S | 784.9 |

## CC(=NO)c1cnncn1

| ion formed | atom | proton affinity (kJ/mol) |
| --- | --- | --- |
| CC(=NO)c1cn[nH+]cn1 | N | 903.6 |
| CC(=NO)c1c[nH+]ncn1 | N | 889.5 |
| CC(=NO)c1cnnc[nH+]1 | N | 862.4 |
| CC(=[NH+]O)c1cnncn1 | N | 852.6 |

## OB(O)NCC1CC1

| ion formed | atom | proton affinity (kJ/mol) |
| --- | --- | --- |
| OB(O)[NH2+]CC1CC1 | N | 890.8 |
| OB([OH2+])NCC1CC1 | O | 818.0 |